Computed proton affinities of CNC1CCSC(F)C1 (isolated molecules, 298.15 K, ±0.02 eV)

ion formed: atom, proton affinity (eV)
- C[NH2+]C1CCSC(F)C1: N, 9.737
- CNC1CC[SH+]C(F)C1: S, 8.649